Computed bond lengths and angles (gas phase, atoms numbered as in the SMILES, hydrogens last)

CS(=O)(=O)[C@H]1C[C@@H](O)CO1

bond,length (Å)
C1-S2,1.761
S2=O3,1.434
S2=O4,1.442
S2-C5,1.804
C5-C6,1.530
C6-C7,1.534
C7-O8,1.404
C7-C9,1.521
C9-O10,1.439
O10-C5,1.405

angle,value (degrees)
C1-S2-O3,109.5
C1-S2-O4,107.7
C1-S2-C5,103.3
O3-S2-O4,119.6
O3-S2-C5,107.4
O4-S2-C5,108.3
S2-C5-C6,110.4
S2-C5-O10,108.5
C6-C5-O10,108.1
C5-C6-C7,103.3
C6-C7-O8,113.9
C6-C7-C9,101.5
O8-C7-C9,113.3
C7-C9-O10,106.2

C1CSCO[C@H]2CCCN[C@H]2C1

bond,length (Å)
C1-C2,1.526
C2-S3,1.816
S3-C4,1.821
C4-O5,1.394
O5-C6,1.425
C6-C7,1.521
C7-C8,1.522
C8-C9,1.517
C9-N10,1.456
N10-C11,1.464
C11-C12,1.545
C12-C1,1.529
C11-C6,1.537

angle,value (degrees)
C2-C1-C12,116.8
C1-C2-S3,114.7
C2-S3-C4,99.2
S3-C4-O5,115.6
C4-O5-C6,117.2
O5-C6-C7,104.9
O5-C6-C11,112.3
C7-C6-C11,112.0
C6-C7-C8,112.2
C7-C8-C9,109.5
C8-C9-N10,108.1
C9-N10-C11,114.3
N10-C11-C12,115.6
N10-C11-C6,107.1